Isomers (computed, isolated molecules, 298.15 K, ±1.1 kJ/mol)

C8H16N2O:

isomer                          ΔH relative to the lowest isomer listed (kJ/mol)
CN(C)[C@@H]1CC[C@@H](C(N)=O)C1  0.0
CN(C)[C@@H]1CC[C@H](C(N)=O)C1   1.8

C11H18N6O3:

isomer                                          ΔH relative to the lowest isomer listed (kJ/mol)
CC(C)(CNC(=O)[C@@H]1CN1)[C@H](Cn1ncnn1)C(=O)O   0.0
CC(C)(CNC(=O)[C@@H]1CN1)[C@@H](Cn1ncnn1)C(=O)O  0.8

C9H13F3:

isomer                         ΔH relative to the lowest isomer listed (kJ/mol)
FC(F)(F)[C@@]12CCCC[C@@H]1CC2  0.0
FC(F)(F)[C@@]12CCCC[C@H]1CC2   56.4

C11H16N6O2:

isomer                                                  ΔH relative to the lowest isomer listed (kJ/mol)
O=[N+]([O-])/C(=C/[C@@H]1CNC[C@H]2CCC[C@H]21)n1ncnn1    0.0
O=[N+]([O-])/C(=C/[C@@H]1CNC[C@@H]2CCC[C@H]21)n1ncnn1   3.2
O=[N+]([O-])/C(=C/[C@@H]1CNC[C@@H]2CCC[C@@H]21)n1ncnn1  7.6
O=[N+]([O-])/C(=C/[C@@H]1CNC[C@H]2CCC[C@@H]21)n1ncnn1   11.7

C16H21F2NO2:

isomer                                         ΔH relative to the lowest isomer listed (kJ/mol)
OCc1cccc(CC[C@@]2(C(F)F)CC[C@@H](/C=N/O)C2)c1  0.0
OCc1cccc(CC[C@@]2(C(F)F)CC[C@H](/C=N/O)C2)c1   4.7
OCc1cccc(CC[C@@]2(C(F)F)CC[C@H](/C=N\O)C2)c1   9.4
OCc1cccc(CC[C@@]2(C(F)F)CC[C@@H](/C=N\O)C2)c1  15.5

C7H10FN5O2:

isomer                            ΔH relative to the lowest isomer listed (kJ/mol)
C#C[C@@H](O)[C@@H](F)n1nnnc1OCCN  0.0
C#C[C@@H](O)[C@H](F)n1nnnc1OCCN   17.2

C13H16Cl2N2O3S:

isomer                                             ΔH relative to the lowest isomer listed (kJ/mol)
Cc1nc(O[C@@]2(Cl)CC[C@H]3OCCCS[C@H]32)nc(O)c1Cl    0.0
Cc1nc(O[C@@]2(Cl)CC[C@@H]3OCCCS[C@@H]32)nc(O)c1Cl  12.3
Cc1nc(O[C@@]2(Cl)CC[C@@H]3OCCCS[C@H]32)nc(O)c1Cl   18.0
Cc1nc(O[C@@]2(Cl)CC[C@H]3OCCCS[C@@H]32)nc(O)c1Cl   19.8

C11H10:

isomer                        ΔH relative to the lowest isomer listed (kJ/mol)
C#CC[C@H]1C=C[C@@H](C#C)C=C1  0.0
C#CC[C@H]1C=C[C@H](C#C)C=C1   0.1